Calculated proton affinities (gas phase, 298.15 K, ±2 kJ/mol)

O=C1OC(S)CC1[N+](=O)[O-]:

| ion formed | atom | proton affinity (kJ/mol) |
| --- | --- | --- |
| O=[N+]([O-])C1CC(S)OC1=[OH+] | O | 800 |
| O=C1OC([SH2+])CC1[N+](=O)[O-] | S | 747 |
| O=C1[OH+]C(S)CC1[N+](=O)[O-] | O | 710 |

O=C1OC(S)CC1c1ccccc1:

| ion formed | atom | proton affinity (kJ/mol) |
| --- | --- | --- |
| [OH+]=C1OC(S)CC1c1ccccc1 | O | 854 |
| O=C1OC([SH2+])CC1c1ccccc1 | S | 791 |